Relaxed molecules, calculated positions (Å). Atoms in the order of the SMILES, hydrogens last

NC/C=C/CP(=O)(O)O

atom x y z
N1 -0.261 -3.367 -1.183
C2 0.450 -2.092 -1.282
C3 -0.311 -1.033 -0.553
C4 0.197 -0.311 0.445
C5 -0.558 0.760 1.172
P6 0.155 2.369 0.847
O7 1.585 2.507 1.116
O8 -0.815 3.304 1.681
O9 -0.236 2.714 -0.659
H10 -0.255 -3.691 -0.225
H11 0.202 -4.075 -1.738
H12 0.505 -1.834 -2.341
H13 1.477 -2.122 -0.901
H14 -1.341 -0.886 -0.861
H15 1.225 -0.468 0.753
H16 -0.509 0.614 2.252
H17 -1.607 0.777 0.874
H18 -0.438 4.177 1.829
H19 0.537 2.655 -1.227

Bonds of each atom but hydrogen, with their lengths:
N1: C2 1.463, H10 1.011, H11 1.012
C2: N1 1.463, C3 1.494, H12 1.091, H13 1.096
C3: C2 1.494, C4 1.332, H14 1.085
C4: C3 1.332, C5 1.499, H15 1.085
C5: C4 1.499, P6 1.790, H16 1.091, H17 1.091
P6: C5 1.790, O7 1.462, O8 1.585, O9 1.594
O7: P6 1.462
O8: P6 1.585, H18 0.962
O9: P6 1.594, H19 0.961

COCCC(=O)C(=O)CC1CCC1

atom x y z
C1 2.695 0.135 0.144
O2 1.855 0.556 1.203
C3 2.012 1.924 1.522
C4 1.243 2.833 0.559
C5 -0.186 2.365 0.534
O6 -1.067 2.846 1.212
C7 -0.498 1.182 -0.386
O8 0.070 1.105 -1.455
C9 -1.533 0.207 0.097
C10 -1.672 -0.993 -0.807
C11 -0.496 -1.991 -0.896
C12 -1.534 -3.131 -0.972
C13 -2.564 -2.165 -0.345
H14 3.744 0.323 0.392
H15 2.447 0.632 -0.794
H16 2.540 -0.933 0.025
H17 3.071 2.195 1.534
H18 1.612 2.047 2.528
H19 1.276 3.860 0.918
H20 1.664 2.778 -0.444
H21 -2.473 0.754 0.211
H22 -1.245 -0.096 1.108
H23 -1.956 -0.678 -1.812
H24 0.050 -2.019 0.049
H25 0.208 -1.871 -1.715
H26 -1.790 -3.362 -2.005
H27 -1.318 -4.057 -0.445
H28 -2.562 -2.246 0.743
H29 -3.591 -2.199 -0.702

Bonds of each atom but hydrogen, with their lengths:
C1: O2 1.416, H14 1.094, H15 1.090, H16 1.086
O2: C1 1.416, C3 1.413
C3: O2 1.413, C4 1.531, H17 1.093, H18 1.090
C4: C3 1.531, C5 1.504, H19 1.088, H20 1.089
C5: C4 1.504, O6 1.211, C7 1.531
O6: C5 1.211
C7: C5 1.531, O8 1.213, C9 1.502
O8: C7 1.213
C9: C7 1.502, C10 1.509, H21 1.094, H22 1.094
C10: C9 1.509, C11 1.545, C13 1.544, H23 1.091
C11: C10 1.545, C12 1.544, H24 1.092, H25 1.087
C12: C11 1.544, C13 1.545, H26 1.089, H27 1.087
C13: C10 1.544, C12 1.545, H28 1.091, H29 1.088